Calculated reaction enthalpies from bond strengths (isolated molecules, 298.15 K, bond dissociation enthalpies in kcal/mol, from a machine-learned potential, ±0.5 kcal/mol)

COCOP(=O)(O)OC + O -> CO + COCOP(=O)(O)O; broken C-O in COCOP(=O)(O)OC 92.0, O-H in O 118.6; formed C-O in CO 91.8, O-H in COCOP(=O)(O)O 115.5; ΔH 210.6 - 207.3 = 3.3 kcal/mol

COP(=O)(O)OC + [H][H] -> COP(=O)(O)O + C; broken O-C in COP(=O)(O)OC 90.5, H-H in [H][H] 104.1; formed O-H in COP(=O)(O)O 114.3, C-H in C 104.7; ΔH 194.6 - 219.0 = -24.4 kcal/mol